Bond dissociation enthalpy by substituent, calculated (gas phase, 298.15 K, ±0.5 kcal/mol)

substituent: molecule, product, bond dissociation enthalpy (kcal/mol)
- vinyl: C=CCCCCCc1ccccc1, [CH2]C=C + [CH2]CCCc1ccccc1, 74.4
- ethynyl: C#CCCCCCc1ccccc1, C#C[CH2] + [CH2]CCCc1ccccc1, 78.5
- dimethylamino: CN(C)CCCCCc1ccccc1, [CH2]N(C)C + [CH2]CCCc1ccccc1, 80.6
- mercapto: SCCCCCc1ccccc1, [CH2]S + [CH2]CCCc1ccccc1, 83.1
- hydroxy: OCCCCCc1ccccc1, [CH2]O + [CH2]CCCc1ccccc1, 85.9
- carbamoyl: NC(=O)CCCCCc1ccccc1, [CH2]C(N)=O + [CH2]CCCc1ccccc1, 87.5
- chloro: ClCCCCCc1ccccc1, [CH2]Cl + [CH2]CCCc1ccccc1, 88.4
- bromo: BrCCCCCc1ccccc1, [CH2]Br + [CH2]CCCc1ccccc1, 89.9

- cyclopropyl: NC(=O)CNC(=O)CC1CC1, NC(=O)[CH]NC(=O)CC1CC1 + [H], 84.0
- trifluoromethyl: NC(=O)CNC(=O)CC(F)(F)F, NC(=O)[CH]NC(=O)CC(F)(F)F + [H], 85.6
- carbamoyl: NC(=O)CNC(=O)CC(N)=O, NC(=O)[CH]NC(=O)CC(N)=O + [H], 85.8
- aminomethyl: NCCC(=O)NCC(N)=O, NCCC(=O)N[CH]C(N)=O + [H], 85.8
- benzyl: NC(=O)CNC(=O)CCc1ccccc1, NC(=O)[CH]NC(=O)CCc1ccccc1 + [H], 85.9
- hydroxymethyl: NC(=O)CNC(=O)CCO, NC(=O)[CH]NC(=O)CCO + [H], 86.0
- acetamido: CC(=O)NCC(=O)NCC(N)=O, CC(=O)NCC(=O)N[CH]C(N)=O + [H], 86.4
- mercapto: NC(=O)CNC(=O)CS, NC(=O)[CH]NC(=O)CS + [H], 86.7

- methoxy: COCNC(=O)OCC(N)=O, COCNC(=O)O[CH]C(N)=O + [H], 92.7
- cyclopropyl: NC(=O)COC(=O)NCC1CC1, NC(=O)[CH]OC(=O)NCC1CC1 + [H], 92.9
- methylsulfonyl: CS(=O)(=O)CNC(=O)OCC(N)=O, CS(=O)(=O)CNC(=O)O[CH]C(N)=O + [H], 92.9
- chloro: NC(=O)COC(=O)NCCl, NC(=O)[CH]OC(=O)NCCl + [H], 93.7
- fluoro: NC(=O)COC(=O)NCF, NC(=O)[CH]OC(=O)NCF + [H], 94.5
- carboxy: NC(=O)COC(=O)NCC(=O)O, NC(=O)[CH]OC(=O)NCC(=O)O + [H], 94.8
- methoxycarbonyl: COC(=O)CNC(=O)OCC(N)=O, COC(=O)CNC(=O)O[CH]C(N)=O + [H], 95.7
- carbamoyl: NC(=O)CNC(=O)OCC(N)=O, NC(=O)[CH]OC(=O)NCC(N)=O + [H], 97.7